## Isomers of C6H11NO4 (computed, gas phase, 298.15 K, ±0.009 eV)

isomer                        ΔH relative to the lowest isomer listed (eV)
COCN[C@@H](C(=O)O)[C@@H]1CO1  0.000
COCN[C@@H](C(=O)O)[C@H]1CO1   0.053